Distorted molecules, calculated positions (Å), displacements from the relaxed shape (Å), forces (kcal/mol/Å, ±0.2) and work on the way back, half of force times distance (kcal/mol). Atoms in the order of the SMILES, hydrogens last

# CC(=O)[C@H]1C=C[C@@H](C(C)(C)C)C=C1

31
positions, displacements, forces, work
C 2.153 -2.293 -0.065 0.029 0.044 0.008 -61.3 -97.3 -19.5 3.1
C 3.035 -1.277 0.296 -0.018 -0.061 -0.014 22.5 81.4 24.7 2.9
O 4.137 -1.457 0.741 -0.026 -0.036 -0.005 15.3 -0.6 2.8 0.2
C 2.442 0.203 0.198 -0.086 -0.013 0.031 80.7 -27.0 37.3 2.7
C 1.747 0.370 -0.999 -0.055 -0.084 0.123 66.1 8.5 -179.3 13.2
C 0.584 0.830 -1.290 0.040 -0.058 -0.090 -79.3 26.6 133.9 8.4
C -0.350 1.170 -0.011 -0.017 -0.017 0.007 14.3 2.5 -71.4 0.4
C -1.709 0.433 -0.142 -0.003 -0.016 -0.063 13.0 13.2 90.2 3.0
C -1.481 -1.057 0.019 0.032 0.006 0.051 -20.6 -13.3 -94.3 2.8
C -2.562 0.895 1.163 0.015 0.009 0.063 -24.3 -39.6 -99.5 3.5
C -2.440 0.832 -1.370 -0.005 0.004 -0.001 10.8 3.8 -40.0 0.0
C 0.406 0.948 1.216 0.002 -0.006 -0.053 -64.2 16.6 53.7 1.5
C 1.615 0.522 1.365 -0.051 -0.008 0.009 46.5 -18.3 -12.0 1.2
H 1.957 -2.403 -1.120 -0.052 -0.045 0.038 2.5 14.4 -14.8 0.7
H 1.142 -2.190 0.347 0.008 -0.022 0.000 6.2 6.7 3.6 0.0
H 2.508 -3.303 0.179 -0.025 -0.021 -0.090 3.7 9.9 9.1 0.6
H 3.389 0.821 0.173 -0.038 -0.017 -0.035 -21.0 -10.6 4.0 -0.4
H 2.366 0.350 -2.088 0.005 0.063 -0.052 -19.6 -13.9 70.4 2.3
H 0.100 1.070 -2.147 -0.025 0.002 0.035 -11.1 7.4 -65.4 1.0
H -0.569 2.251 -0.046 0.021 -0.005 0.015 -1.5 -3.3 -4.1 0.0
H -0.934 -1.392 -0.961 -0.032 0.015 -0.094 -11.5 5.0 45.2 1.9
H -1.008 -1.386 0.904 0.020 -0.019 0.008 15.7 -2.0 18.9 -0.3
H -2.462 -1.556 -0.080 0.017 0.011 0.008 7.0 1.1 7.1 -0.1
H -2.163 0.506 2.033 0.011 -0.043 -0.021 16.1 -11.9 40.2 0.1
H -2.681 1.934 1.118 -0.005 -0.039 -0.014 -0.5 36.8 9.1 0.8
H -3.549 0.444 0.929 0.027 -0.017 -0.067 7.2 5.6 16.4 0.5
H -1.925 0.473 -2.321 0.001 0.027 -0.068 -13.1 12.6 26.5 0.7
H -3.439 0.426 -1.409 0.002 0.019 -0.046 -8.2 -5.6 3.1 0.1
H -2.541 1.931 -1.397 -0.016 0.020 0.067 2.7 -8.4 -4.2 0.2
H -0.105 1.190 2.168 0.018 0.008 -0.019 1.4 -1.3 -14.8 -0.1
H 2.084 0.393 2.303 -0.044 -0.020 -0.026 4.6 1.0 23.3 0.4

Sum of the work: 51.3 kcal/mol. Energy above the relaxed shape: 52.9 kcal/mol

# S[C@@H](Br)Cc1ccncc1

18
positions, displacements, forces, work
S 1.558 2.467 0.347 -0.055 0.058 0.070 1.3 -56.8 1.3 1.6
C 1.291 1.468 -1.285 0.061 -0.060 -0.050 -98.9 74.3 87.2 7.4
Br 2.562 0.306 -1.699 -0.057 0.085 0.007 45.9 -51.5 -15.2 3.6
C -0.242 1.054 -1.271 -0.088 0.179 0.016 188.5 -273.4 -42.7 33.1
C -0.476 -0.121 -0.254 -0.048 0.007 -0.049 -18.4 70.3 56.9 0.7
C -0.959 0.213 1.149 0.062 -0.041 0.153 -20.6 11.1 -93.1 8.0
C -1.231 -0.842 2.053 0.015 -0.140 0.074 -51.4 245.7 10.7 17.2
N -0.948 -2.020 1.911 -0.017 -0.027 0.066 14.3 -143.7 21.2 -2.5
C -0.478 -2.334 0.782 -0.104 0.021 0.094 97.7 -37.7 -135.3 11.8
C -0.176 -1.415 -0.446 -0.071 0.060 -0.093 7.2 -84.6 46.1 4.9
H 1.406 1.293 1.204 -0.024 -0.079 0.103 4.6 43.0 -31.9 3.4
H 1.150 2.186 -2.017 -0.153 -0.088 0.004 22.8 42.0 -31.8 3.7
H -0.906 1.700 -1.229 -0.026 0.012 -0.011 -128.4 148.4 4.8 -2.5
H -0.135 0.428 -2.314 0.128 0.021 -0.048 -31.6 38.6 44.4 2.7
H -1.414 1.288 1.112 -0.106 0.005 -0.054 22.2 -48.8 27.7 2.0
H -1.758 -0.434 2.892 -0.051 -0.014 -0.025 -3.4 -13.0 23.3 0.1
H 0.014 -3.350 0.712 0.143 0.055 0.125 -24.0 22.6 -4.4 1.4
H 0.377 -1.852 -1.345 0.029 -0.016 -0.079 -27.7 13.5 30.9 1.7

Sum of the work: 98.3 kcal/mol. Energy above the relaxed shape: 95.3 kcal/mol

# O=C[C@@H](/C=C/c1ccco1)[C@@H]1CO1

23
positions, displacements, forces, work
O 2.951 2.280 -1.211 0.073 0.035 0.045 -54.9 -5.8 -49.8 3.2
C 2.021 1.546 -1.499 -0.019 0.169 -0.242 59.9 -66.2 115.1 20.1
C 1.842 0.239 -0.215 -0.046 -0.114 -0.070 51.2 19.9 20.7 3.0
C 0.618 0.444 0.513 0.074 -0.125 0.015 -135.9 9.2 23.2 5.4
C -0.750 -0.122 0.398 -0.208 0.048 0.167 437.5 -85.4 -246.9 68.2
C -1.761 -0.021 1.020 0.079 -0.071 0.200 -362.4 -7.8 122.6 1.8
C -3.120 -0.615 0.768 -0.094 -0.010 0.098 124.8 -24.4 -6.5 6.1
C -3.943 -0.005 1.557 0.026 -0.070 0.047 -73.6 101.9 14.4 4.2
C -3.185 1.270 1.956 0.100 0.196 -0.148 -493.4 -27.6 79.0 33.2
O -2.119 1.019 1.834 -0.130 -0.063 0.135 492.5 -26.6 -50.6 34.6
C 2.053 -1.198 -0.721 -0.010 -0.147 -0.054 40.2 146.9 -22.7 10.4
C 2.918 -1.485 -1.860 0.016 -0.122 -0.039 -127.8 523.5 -25.6 32.5
O 1.531 -1.427 -1.929 0.058 -0.074 0.007 -60.0 -30.3 -72.7 0.9
H 1.252 1.311 -2.232 -0.052 0.022 -0.160 1.8 27.2 -18.6 -1.7
H 2.624 0.517 0.681 -0.054 -0.038 0.101 -25.1 -13.1 -62.8 2.2
H 0.495 1.293 1.166 0.032 -0.114 -0.014 24.0 10.7 7.9 0.3
H -0.486 -1.012 -0.520 0.001 -0.015 -0.055 -47.7 48.8 65.0 2.2
H -3.283 -1.487 0.221 -0.085 -0.030 0.184 -1.2 -25.9 -19.4 1.3
H -4.996 -0.217 1.494 0.013 -0.047 -0.157 -6.3 9.8 12.3 1.2
H -3.645 1.808 2.765 -0.083 -0.029 -0.042 14.0 25.4 3.4 1.0
H 2.079 -1.944 -0.106 0.165 -0.116 -0.182 -15.5 -93.5 95.4 4.5
H 3.515 -0.443 -2.477 0.108 0.119 -0.132 -39.0 -83.0 46.7 10.1
H 3.241 -2.238 -1.884 -0.115 0.104 0.015 196.8 -433.6 -30.2 34.1

Sum of the work: 278.8 kcal/mol. Energy above the relaxed shape: 268.9 kcal/mol

# N/C=C\c1ccc([N+](=O)[O-])cc1

20
positions, displacements, forces, work
N -2.219 -1.215 2.020 0.013 -0.015 -0.037 17.8 29.4 6.5 0.2
C -1.908 -2.088 1.024 0.019 -0.005 -0.013 -24.5 -24.9 9.4 0.2
C -1.017 -1.905 0.054 0.008 0.014 0.004 9.9 -17.2 -23.5 0.1
C -0.185 -0.736 -0.174 -0.001 0.012 0.013 -18.3 -21.9 -43.7 0.4
C 0.182 -0.427 -1.503 -0.035 0.023 -0.004 16.8 5.8 2.7 0.2
C 1.021 0.680 -1.742 0.018 0.027 0.039 -30.0 -48.2 -73.1 2.3
C 1.416 1.472 -0.745 0.009 0.006 -0.014 17.4 30.2 31.8 0.1
N 2.272 2.635 -1.012 0.034 -0.002 0.006 -10.1 19.0 45.3 0.1
O 2.598 3.350 -0.021 0.004 0.024 0.051 -6.7 -27.8 -43.8 1.5
O 2.524 2.859 -2.173 -0.002 0.002 0.013 12.9 9.1 -7.3 0.1
C 1.028 1.196 0.532 -0.032 0.002 -0.049 16.2 13.5 55.8 1.6
C 0.252 0.082 0.818 -0.014 -0.005 -0.029 11.9 23.6 48.2 0.8
H -3.100 -1.302 2.448 0.043 0.028 -0.015 -22.2 -8.9 9.1 0.7
H -2.012 -0.242 1.839 0.017 -0.012 -0.038 2.3 -3.7 0.9 0.0
H -2.492 -3.023 1.108 -0.015 -0.010 0.026 12.9 11.6 -7.9 0.3
H -0.941 -2.699 -0.693 0.011 0.022 -0.022 0.0 5.6 6.9 0.0
H -0.112 -1.097 -2.327 -0.005 -0.004 -0.021 3.0 12.6 11.6 0.2
H 1.310 0.903 -2.771 0.004 0.010 0.017 -0.3 -1.4 9.2 -0.1
H 1.437 1.817 1.360 0.018 -0.016 -0.012 -12.0 -11.6 -18.5 -0.1
H 0.056 -0.163 1.880 0.015 -0.005 0.005 3.0 5.1 -19.7 0.0

Sum of the work: 8.6 kcal/mol. Energy above the relaxed shape: 8.5 kcal/mol

# N[C@@H](Br)CC[C@@H]1CO1

18
positions, displacements, forces, work
N -2.506 0.832 1.027 0.000 0.000 0.000 0.0 -0.1 -0.2 0.0
C -1.327 0.103 0.776 0.000 0.000 0.000 0.0 0.1 -0.2 0.0
Br -1.484 -1.837 1.362 0.000 0.000 0.000 -0.1 -0.2 0.1 0.0
C -0.965 0.112 -0.696 0.000 0.000 0.000 0.5 0.1 0.0 0.0
C 0.403 -0.481 -1.016 0.000 0.000 0.000 -0.5 -0.1 -0.5 0.0
C 1.531 0.360 -0.497 0.000 0.000 0.000 -0.5 -0.5 0.6 0.0
C 2.756 -0.234 0.031 0.000 0.000 0.000 -72.5 -46.4 1.9 0.0
O 1.771 0.307 0.915 0.000 0.000 0.000 -1.5 0.9 0.8 0.0
H -2.749 0.840 2.006 0.000 0.000 0.000 -0.2 0.0 0.3 0.0
H -3.292 0.479 0.498 0.000 0.000 0.000 0.2 0.1 0.0 0.0
H -0.517 0.447 1.408 0.000 0.000 0.000 -0.1 0.1 -0.1 0.0
H -0.993 1.158 -1.012 0.000 0.000 0.000 -0.2 -0.1 0.0 0.0
H -1.743 -0.416 -1.250 0.000 0.000 0.000 0.1 0.2 0.3 0.0
H 0.481 -1.486 -0.603 0.000 0.000 0.000 0.1 -0.2 0.1 0.0
H 0.509 -0.562 -2.100 0.000 0.000 0.000 0.0 0.1 0.1 0.0
H 1.596 1.367 -0.899 0.000 0.000 0.000 -0.1 0.0 -0.1 0.0
H 3.610 0.276 -0.004 -0.074 -0.044 0.004 76.2 46.3 -2.9 3.8
H 2.842 -1.313 0.058 0.000 0.000 0.000 -1.5 -0.2 -0.2 0.0

Sum of the work: 3.8 kcal/mol. Energy above the relaxed shape: 3.6 kcal/mol